## Reaction energies, computed (gas phase, 298.15 K, ±4 kJ/mol)

| reaction | heat of reaction (kJ/mol) | ΔG (kJ/mol) |
| --- | --- | --- |
| CNC(=CC1CCCCC(CO)C1)c1ccc(Cl)cc1 + Cl = CNC(=CC1CCCCC(CO)C1)c1ccccc1 + ClCl | 113.4 | 110.7 |
| CNC(c1ccccc1)C(Cl)C1CCCCC(CO)C1 = CNC(=CC1CCCCC(CO)C1)c1ccccc1 + Cl | 30.1 | -17.0 |
| CNC(=CC1CCCCC(CO)C1)c1cccc(Cl)c1 + Cl = CNC(=CC1CCCCC(CO)C1)c1ccccc1 + ClCl | 115.3 | 112.2 |
| C=C1CCCCC(C=C(NC)c2ccccc2)C1 + O = CNC(=CC1CCCCC(CO)C1)c1ccccc1 | -29.1 | 18.5 |
| CNC(NC1(Cl)CCCCC1)c1cc(F)nc(C(C)=O)n1 = CNC(=NC1(Cl)CCCCC1)c1cc(F)nc(C(C)=O)n1 + [H][H] | 54.4 | 18.5 |
| CNC(=NC1(Cl)CCCCC1)c1cc(F)nc(C(C)(O)C#N)n1 = CNC(=NC1(Cl)CCCCC1)c1cc(F)nc(C(C)=O)n1 + C#N | 57.9 | 8.1 |
| CNC(=NC1(Cl)CCCCC1)c1cc(F)nc(C(C)(O)OC)n1 = CNC(=NC1(Cl)CCCCC1)c1cc(F)nc(C(C)=O)n1 + CO | 30.6 | -26.8 |
| CNC(=NC1(Cl)CCCCC1Cl)c1cc(F)nc(C(C)=O)n1 + Cl = CNC(=NC1(Cl)CCCCC1)c1cc(F)nc(C(C)=O)n1 + ClCl | 120.5 | 117.3 |
| CNC(NO)c1ccc(S(N)(=O)=O)c(P(C)C)c1 = CNC(=NO)c1ccc(S(N)(=O)=O)c(P(C)C)c1 + [H][H] | 23.7 | -14.3 |
| CNC(=NO)c1ccc(S(N)(=O)=O)c(P(C)C)c1Cl + Cl = CNC(=NO)c1ccc(S(N)(=O)=O)c(P(C)C)c1 + ClCl | 84.3 | 81.7 |
| CNC(=NO)c1cc(P(C)C)c(S(N)(=O)=O)cc1[N+](=O)[O-] + O = CNC(=NO)c1ccc(S(N)(=O)=O)c(P(C)C)c1 + O[N+](=O)[O-] | 98.0 | 90.9 |
| CP(C)c1cc(C(=NO)NCCl)ccc1S(N)(=O)=O + Cl = CNC(=NO)c1ccc(S(N)(=O)=O)c(P(C)C)c1 + ClCl | 113.4 | 110.2 |